**Conformers of O=C[C@H]1CCN(S)C1, computed (isolated molecules, atoms numbered as in the SMILES, hydrogens last, from a machine-learned potential, ±0.1 kcal/mol)**

| conformer | shape | energy above the lowest (kcal/mol) |
| --- | --- | --- |
| 1 | O1-C2-C3-C4 12°; C5-N6-S7-H15 -61° | 0.00 |
| 2 | O1-C2-C3-C4 -111°; C5-N6-S7-H15 64° | 0.36 |
| 3 | O1-C2-C3-C4 2°; C5-N6-S7-H15 62° | 0.40 |
| 4 | O1-C2-C3-C4 -114°; C5-N6-S7-H15 -61° | 2.63 |
| 5 | O1-C2-C3-C4 3°; C5-N6-S7-H15 -120° | 2.65 |